Geometry (computed, isolated molecules, Å, at the energy minimum):

N#Cc1coc(CNCCO)n1, C7H9N3O2:

Rotational constants (GHz): 1.367, 0.646, 0.460

21
N#Cc1coc(CNCCO)n1 C7H9N3O2
N -0.49 -3.73 -2.59
C -0.84 -2.73 -2.11
C -1.29 -1.52 -1.52
C -2.55 -1.03 -1.48
O -2.51 0.15 -0.82
C -1.21 0.34 -0.49
C -0.84 1.60 0.23
N 0.55 1.68 0.60
C 0.95 0.70 1.60
C 2.38 0.25 1.34
O 2.55 -0.20 0.01
N -0.43 -0.62 -0.88
H -3.50 -1.38 -1.84
H -1.47 1.68 1.12
H -1.10 2.44 -0.41
H 1.12 1.55 -0.22
H 0.31 -0.19 1.58
H 0.88 1.13 2.60
H 2.65 -0.53 2.06
H 3.06 1.09 1.47
H 1.75 -0.68 -0.26

N#Cc1coc(OC(F)(F)F)c1, C6H2F3NO2:

Rotational constants (GHz): 2.667, 0.483, 0.448

14
N#Cc1coc(OC(F)(F)F)c1 C6H2F3NO2
N -1.27 -3.08 -2.60
C -0.90 -2.39 -1.75
C -0.45 -1.52 -0.71
C 0.45 -1.83 0.26
O 0.64 -0.77 1.08
C -0.16 0.22 0.61
O -0.15 1.36 1.33
C 0.63 2.37 0.83
F 0.16 2.81 -0.33
F 0.60 3.35 1.70
F 1.88 1.97 0.64
C -0.86 -0.17 -0.48
H 1.00 -2.72 0.48
H -1.57 0.42 -1.04

N#Cc1conc1N, C4H3N3O:

Rotational constants (GHz): 3.776, 1.939, 1.283

11
N#Cc1conc1N C4H3N3O
N 0.72 -2.09 -1.99
C 0.70 -1.28 -1.16
C 0.60 -0.29 -0.16
C 1.59 0.31 0.57
O 1.07 1.20 1.40
N -0.33 1.23 1.25
C -0.59 0.33 0.33
N -1.87 0.02 -0.04
H 2.65 0.19 0.57
H -2.56 0.70 0.22
H -1.98 -0.33 -0.98